Deprotonation enthalpies of Cc1cc(O)n[nH]1, computed (isolated molecules, 298.15 K, ±0.4 kcal/mol)

| ion formed | atom | deprotonation enthalpy (kcal/mol) |
| --- | --- | --- |
| Cc1cc([O-])n[nH]1 | O | 357.9 |